## Isomers, calculated (gas phase, 298.15 K)

### C9H9F2NO (±2 kJ/mol)

isomer: relative enthalpy (kJ/mol)
- FC(F)[C@@H]1CCc2cccnc2O1: 68
- NCc1cccc(C(F)F)c1C=O: 107
- C=C(OC)C(F)(F)c1cccnc1: 176
- Cc1ccccc1/C(=N\O)C(F)F: 212
- NC(=O)Cc1ccccc1C(F)F: 0
- Cc1ccc(/C=N/O)cc1C(F)F: 201

### C12H14O5 (±3 kJ/mol)

- COc1ccc(CC(=O)OCCC(=O)O)cc1: 16
- O=C(Oc1ccco1)[C@@H]1CCO[C@@H]2CCO[C@@H]21: 177
- CC(=O)O[C@@H](O)C(=O)OCCc1ccccc1: 0

### C7H7NO4 (±0.9 kJ/mol)

- C#C/C=N\OC(=O)CC(=O)OC: 1
- C#C/C=N/OC(=O)CC(=O)OC: 0

### C3H8N2 (±1 kJ/mol)

- N[C@@H]1CCN1: 105
- NCN1CC1: 149
- CCC(=N)N: 0

### C7H13NO3 (±0.9 kJ/mol)

- CO/C=N\OC(=O)CC(C)C: 15
- CO/C=N/OC(=O)CC(C)C: 0

### C5H6FNO (±0.8 kJ/mol)

- N#CC/C=C/[C@@H](O)F: 0
- N#CC/C=C\[C@@H](O)F: 9

### C10H13F3OS (±1 kJ/mol)

- C=C[C@@H](OC(F)(F)F)S/C=C/C1CCC1: 0
- C=C[C@@H](OC(F)(F)F)S/C=C\C1CCC1: 0

### C11H16N6O3S (±4 kJ/mol)

- COC(=O)[C@@]12CCCSC[C@@H]1C[C@@H](/N=N/c1nnn[nH]1)O2: 156
- N[C@@H](NS(=O)(=O)c1cncc2[nH]nnc12)[C@@H]1CCCOC1: 58
- CN(C)[C@@H](Nc1cc(S)c([C@H](O)CO)cn1)c1nnno1: 156
- CO[C@@H]1CCN(C(N)=O)[C@@H]2[C@H](C1)[C@@H]2NC(=O)c1nnsn1: 0
- COc1c(S)ccnc1N(CCOCCO)c1nnn[nH]1: 142